A distorted molecule, computed positions (Å) and forces (kcal/mol/Å, ±0.2). Atoms in the order of the SMILES, hydrogens last

**CC/N=C\c1cccs1**

Energy above the relaxed shape: 15.5 kcal/mol

C1: at (-2.888, -1.058, -1.455); force (41.8, -46.8, -8.2)
C2: at (-1.529, -0.643, -0.870); force (8.9, -11.2, -23.1)
N3: at (-1.698, -0.068, 0.403); force (-11.6, 15.2, 30.7)
C4: at (-0.687, 0.411, 1.010); force (-27.6, 9.2, 40.9)
C5: at (0.704, 0.417, 0.720); force (66.5, 25.2, -0.7)
C6: at (1.649, 1.042, 1.577); force (22.8, -47.5, -71.0)
C7: at (3.028, 0.909, 1.077); force (-39.1, 29.7, 46.1)
C8: at (3.140, 0.331, -0.098); force (-53.8, -42.9, -66.7)
S9: at (1.512, -0.173, -0.752); force (26.2, 15.2, 39.4)
H10: at (-2.783, -1.591, -2.425); force (3.1, 10.9, 11.0)
H11: at (-3.558, -0.266, -1.587); force (-19.8, 28.4, 1.3)
H12: at (-3.282, -1.808, -0.772); force (-8.0, 4.5, 1.9)
H13: at (-0.824, -1.492, -0.771); force (-11.7, -0.6, -7.1)
H14: at (-0.978, 0.104, -1.444); force (-6.0, -1.7, -17.3)
H15: at (-0.892, 0.888, 2.006); force (2.3, -9.9, -20.4)
H16: at (1.457, 1.486, 2.500); force (-14.5, 13.4, 28.7)
H17: at (3.865, 1.327, 1.588); force (9.0, 2.6, 9.8)
H18: at (3.937, 0.033, -0.750); force (11.2, 6.4, 4.7)

Bond to hydrogen, length, relaxed length, force on H away from its neighbour:
C1–H10 1.112 1.090 -14.5
C1–H11 1.046 1.088 34.0
C1–H12 1.088 1.089 1.0
C2–H13 1.108 1.095 -7.6
C2–H14 1.091 1.096 4.9
C4–H15 1.123 1.089 -22.7
C6–H16 1.042 1.080 33.8
C7–H17 1.066 1.079 12.8
C8–H18 1.072 1.077 3.7